Bonds broken and formed, computed (gas phase, 298.15 K, bond dissociation enthalpies in kcal/mol, machine-learned potential, ±0.5 kcal/mol)

C=C(C)c1cc(B(O)O)[nH]n1 + C (methane) → Cc1cc(B(O)O)[nH]n1 + C=CC (propene): ΔH 7.8 kcal/mol
  broken: C-C in C=C(C)c1cc(B(O)O)[nH]n1 120.3, C-H in C (methane) 104.7
  formed: C-C in Cc1cc(B(O)O)[nH]n1 109.6, C-H in C=CC (propene) 107.6

C=C(C)c1cc(C2CC2)[nH]n1 + Cl (hydrogen chloride) → ClC1CC1 (chlorocyclopropane) + C=C(C)c1cc[nH]n1: ΔH 11.7 kcal/mol
  broken: C-C in C=C(C)c1cc(C2CC2)[nH]n1 119.8, Cl-H in Cl (hydrogen chloride) 103.0
  formed: C-Cl in ClC1CC1 (chlorocyclopropane) 91.7, C-H in C=C(C)c1cc[nH]n1 119.4

C=C(C)c1cc[nH]n1 + ClCl (chlorine) → Cl (hydrogen chloride) + C=C(C)c1cc(Cl)[nH]n1: ΔH -26.3 kcal/mol
  broken: H-C in C=C(C)c1cc[nH]n1 119.4, Cl-Cl in ClCl (chlorine) 57.8
  formed: H-Cl in Cl (hydrogen chloride) 103.0, C-Cl in C=C(C)c1cc(Cl)[nH]n1 100.5

C=CCc1cc(-c2cccs2)[nH]n1 + BrBr (bromine) → Brc1cccs1 (2-bromothiophene) + C=CCc1cc(Br)[nH]n1: ΔH 6.5 kcal/mol
  broken: C-C in C=CCc1cc(-c2cccs2)[nH]n1 130.0, Br-Br in BrBr (bromine) 46.0
  formed: C-Br in Brc1cccs1 (2-bromothiophene) 83.7, C-Br in C=CCc1cc(Br)[nH]n1 85.8

C=CCc1cc[nH]n1 + C (methane) → C=CCc1cc(C)[nH]n1 + [H][H] (hydrogen): ΔH 9.0 kcal/mol
  broken: C-H in C=CCc1cc[nH]n1 119.2, C-H in C (methane) 104.7
  formed: C-C in C=CCc1cc(C)[nH]n1 110.8, H-H in [H][H] (hydrogen) 104.1